## Electron affinities of radicals, computed (isolated molecules, 298.15 K, machine-learned potential, ±0.017 eV)

radical	anion	electron affinity (eV)
O=C[C](F)F	O=C[C-](F)F	1.804
O=C[CH]C(=O)O	O=C[CH-]C(=O)O	3.335
[O]C(=O)CC=O	O=CCC(=O)[O-]	3.918
O=C[CH]F	O=C[CH-]F	1.817
[O]C=O	formate, O=C[O-]	3.543
[C]#CC=S	[C-]#CC=S	3.785